**Bond dissociation enthalpies (calculated, isolated molecules, 298.15 K, from a machine-learned potential, ±0.4 kcal/mol)**

CC1CCCC1C=O

| bond | radicals formed | bond dissociation enthalpy (kcal/mol) |
| --- | --- | --- |
| C-C | [CH3] + O=CC1[CH]CCC1 | 86.5 |
| C-C | CC1[CH]CCC1 + [CH]=O | 80.7 |
| C-H | [CH2]C1CCCC1C=O + [H] | 101.7 |
| C-H | C[C]1CCCC1C=O + [H] | 94.2 |
| C-H | CC1[CH]CCC1C=O + [H] | 96.7 |
| C-H | CC1C[CH]CC1C=O + [H] | 96.3 |
| C-H | CC1CC[CH]C1C=O + [H] | 96.7 |
| C-H | CC1CCC[C]1C=O + [H] | 86.0 |
| C-H | CC1CCCC1[C]=O + [H] | 88.8 |

CCc1cnnnc1

| bond | radicals formed | bond dissociation enthalpy (kcal/mol) |
| --- | --- | --- |
| C-C | [CH3] + [CH2]c1cnnnc1 | 78.4 |
| C-C | [CH2]C + [c]1cnnnc1 | 102.3 |
| C-H | [CH2]Cc1cnnnc1 + [H] | 102.1 |
| C-H | C[CH]c1cnnnc1 + [H] | 87.5 |
| C-H | CCc1[c]nnnc1 + [H] | 106.5 |

Fc1cc(F)[nH]n1

| bond | radicals formed | bond dissociation enthalpy (kcal/mol) |
| --- | --- | --- |
| C-F | [F] + Fc1c[c]n[nH]1 | 129.2 |
| C-F | Fc1c[c][nH]n1 + [F] | 128.2 |
| C-H | Fc1[c]c(F)[nH]n1 + [H] | 123.6 |
| N-H | FC1=CC(F)=N[N]1 + [H] | 100.4 |

O=C1C=CCCC1

| bond | radicals formed | bond dissociation enthalpy (kcal/mol) |
| --- | --- | --- |
| C-H | O=C1[C]=CCCC1 + [H] | 112.8 |
| C-H | O=C1C=[C]CCC1 + [H] | 108.2 |
| C-H | O=C1C=C[CH]CC1 + [H] | 82.8 |
| C-H | O=C1C=CC[CH]C1 + [H] | 98.6 |
| C-H | O=C1[CH]CCC=C1 + [H] | 92.7 |

C#CCC1CNC1=O

| bond | radicals formed | bond dissociation enthalpy (kcal/mol) |
| --- | --- | --- |
| C-C | [C]#C + [CH2]C1CNC1=O | 124.4 |
| C-C | C#C[CH2] + O=C1[CH]CN1 | 79.7 |
| C-H | [C]#CCC1CNC1=O + [H] | 133.4 |
| C-H | C#C[CH]C1CNC1=O + [H] | 89.0 |
| C-H | C#CC[C]1CNC1=O + [H] | 99.0 |
| C-H | C#CCC1[CH]NC1=O + [H] | 98.5 |
| N-H | C#CCC1C[N]C1=O + [H] | 108.5 |

CC(=O)NCS

| bond | radicals formed | bond dissociation enthalpy (kcal/mol) |
| --- | --- | --- |
| C-C | [CH3] + O=[C]NCS | 89.5 |
| C-N | C[C]=O + [NH]CS | 96.2 |
| C-N | CC([NH])=O + [CH2]S | 90.2 |
| C-S | [CH2]NC(C)=O + [SH] | 69.1 |
| C-H | [CH2]C(=O)NCS + [H] | 98.3 |
| N-H | CC(=O)[N]CS + [H] | 107.4 |
| C-H | CC(=O)N[CH]S + [H] | 92.1 |
| S-H | CC(=O)NC[S] + [H] | 88.5 |

CC(N)C(=O)NCC#N

| bond | radicals formed | bond dissociation enthalpy (kcal/mol) |
| --- | --- | --- |
| C-C | [CH3] + N#CCNC(=O)[CH]N | 78.0 |
| C-N | C[CH]C(=O)NCC#N + [NH2] | 82.8 |
| C-C | C[CH]N + N#CCN[C]=O | 84.9 |
| C-N | CC(N)[C]=O + N#CC[NH] | 98.5 |
| C-N | CC(N)C([NH])=O + [CH2]C#N | 87.8 |
| C-C | [CH2]NC(=O)C(C)N + [C]#N | 110.2 |
| C-H | [CH2]C(N)C(=O)NCC#N + [H] | 102.4 |
| C-H | C[C](N)C(=O)NCC#N + [H] | 84.6 |
| N-H | CC([NH])C(=O)NCC#N + [H] | 100.8 |
| N-H | CC(N)C(=O)[N]CC#N + [H] | 111.3 |
| C-H | CC(N)C(=O)N[CH]C#N + [H] | 84.2 |

CCCCC(N)=O

| bond | radicals formed | bond dissociation enthalpy (kcal/mol) |
| --- | --- | --- |
| C-C | [CH3] + [CH2]CCC(N)=O | 89.7 |
| C-C | [CH2]C + [CH2]CC(N)=O | 88.9 |
| C-C | [CH2]CC + [CH2]C(N)=O | 86.2 |
| C-C | [CH2]CCC + N[C]=O | 87.4 |
| C-N | CCCC[C]=O + [NH2] | 98.4 |
| C-H | [CH2]CCCC(N)=O + [H] | 101.5 |
| C-H | C[CH]CCC(N)=O + [H] | 99.1 |
| C-H | CC[CH]CC(N)=O + [H] | 100.1 |
| C-H | CCC[CH]C(N)=O + [H] | 94.2 |
| N-H | CCCCC([NH])=O + [H] | 111.9 |